## Geometry, calculated (isolated molecules, Å, at the energy minimum)

33
C13H16O3S
H -5.8951 -0.0590 0.5954
C 2.4105 -1.2723 1.3546
C 0.3269 -0.3308 0.4170
H -1.9611 0.8931 1.2285
H -4.6092 1.3328 -2.3587
H 6.5858 -0.5034 -0.1856
O -1.7803 0.1236 -0.6744
H 4.2404 -2.0864 2.1114
H -4.1672 3.0614 -2.2447
H 4.5172 0.0603 -1.5716
C -3.9477 2.0562 -1.8910
C 2.5659 -0.0716 -0.7095
H 1.8247 -1.6417 2.1867
S -4.2758 2.0838 -0.1587
C 3.7763 -1.5257 1.3103
O -3.3383 2.9725 0.4642
O -5.6859 2.2760 0.0141
H -0.1153 -0.4018 1.4013
H -2.3239 -0.8461 1.0691
C 6.0294 -1.3622 0.1865
C 3.9279 -0.3311 -0.7519
H 6.4207 -1.6229 1.1679
C 4.5578 -1.0678 0.2528
C -0.4388 -0.0923 -0.6542
C -4.8681 -0.3765 0.7029
C -3.8690 0.4456 0.3923
H -2.9049 1.8015 -2.0468
H 2.1192 0.5341 -1.4865
H -4.6645 -1.3663 1.0881
H -0.0395 -0.0627 -1.6576
C -2.4219 0.1329 0.5932
H 6.2283 -2.1990 -0.4843
C 1.7759 -0.5543 0.3395

Structure: C=C(CO/C=C/c1ccc(C)cc1)S(C)(=O)=O